**Isomers of C9H12O5, calculated (isolated molecules, 298.15 K, machine-learned potential, ±0.01 eV)**

isomer,enthalpy above the lowest of these (eV)
C=C[C@@H](O/C=C\OC(C)=O)OC(C)=O,0.000
C=C[C@@H](O/C=C/OC(C)=O)OC(C)=O,0.046